Conformers of CCOc1cc2ncnnc2cc1C(=O)OC (computed, isolated molecules, atoms numbered as in the SMILES, hydrogens last, from a machine-learned potential, ±0.1 kcal/mol)

| conformer | shape | relative energy (kcal/mol) |
| --- | --- | --- |
| 1 | C1-C2-O3-C4 179°; C2-O3-C4-C5 3°; C12-C13-C14-O15 -139°; C13-C14-O16-C17 -176° | 0.00 |
| 2 | C1-C2-O3-C4 179°; C2-O3-C4-C5 1°; C12-C13-C14-O15 42°; C13-C14-O16-C17 179° | 0.22 |
| 3 | C1-C2-O3-C4 -79°; C2-O3-C4-C5 -4°; C12-C13-C14-O15 -40°; C13-C14-O16-C17 -178° | 1.42 |